## Computed geometry (isolated molecules, Å, at the energy minimum)

21
C7H10O3S
H -1.60 -0.05 -3.87
H -1.21 -0.27 1.96
H 0.52 2.17 -1.05
O 1.79 0.94 0.71
S -1.32 0.82 -1.74
O -1.94 2.07 -2.06
C -0.36 -0.95 1.95
H -0.06 0.84 -3.73
H 1.16 -1.58 0.54
O -2.08 -0.21 -1.07
H 1.95 0.45 1.53
C -0.73 0.12 -3.25
C 0.69 0.43 0.10
H 2.16 -0.02 4.54
C 0.60 -0.59 2.99
H -0.74 -1.95 2.15
C 0.12 1.19 -0.84
H -0.21 -0.81 -3.04
C 1.44 -0.29 3.80
C 0.27 -0.95 0.54
H -0.45 -1.35 -0.15
SMILES: C#CCC/C(O)=C\S(C)(=O)=O

19
C7H10OS
H 2.94 -2.17 0.54
H -0.23 2.64 -0.57
H 1.26 -1.96 -0.01
H -2.17 1.25 -1.23
O -1.61 1.41 1.27
H 0.19 0.08 2.59
C -1.17 0.98 -1.55
C -0.36 1.06 0.83
H 0.87 1.29 -0.87
C 1.95 -1.79 0.80
H 1.61 -2.30 1.70
H -1.74 1.05 2.16
C -0.14 1.55 -0.56
S 2.13 -0.02 1.11
C -1.00 -1.67 -1.76
H -1.00 1.43 -2.53
C -1.08 -0.47 -1.67
H -0.94 -2.73 -1.85
C 0.50 0.38 1.59
SMILES: C#CCC/C(O)=C\SC

25
C12H11ClO
C 0.41 3.14 -1.38
C -2.16 3.66 -1.89
H 2.53 -1.86 1.00
H 0.98 4.07 -1.43
C -1.06 -3.21 0.65
C 1.28 -3.59 1.08
C 0.59 2.51 0.01
Cl -0.33 -5.76 1.16
H -1.63 -1.20 0.25
C 0.48 -1.34 0.60
H -1.66 1.78 -0.43
H 0.11 3.15 0.75
H 2.09 -4.27 1.31
H -3.18 3.88 -2.09
H 0.81 2.47 -2.14
H 1.65 2.48 0.24
O -1.29 0.97 -0.06
C -0.99 3.44 -1.69
C -0.82 -1.86 0.48
C -0.02 -4.07 0.95
C 1.52 -2.24 0.90
C 0.05 1.11 0.13
C 0.83 0.07 0.43
H -2.07 -3.60 0.56
H 1.88 0.30 0.58
SMILES: C#CCC/C(O)=C/c1ccc(Cl)cc1

24
C11H11NO
H -2.91 3.20 -0.80
C 3.50 -0.60 -2.67
H -0.81 1.92 -0.78
C 0.85 -0.24 0.20
C -3.73 1.07 1.49
H -4.58 0.86 2.12
H 2.85 -0.64 0.78
H 1.68 -1.86 1.27
H 1.86 0.48 -1.26
C 2.98 -1.29 -1.83
H 1.47 -2.56 -1.15
O 1.06 0.70 -0.76
H -0.37 -1.06 1.64
C -1.48 0.56 0.76
C 2.35 -2.06 -0.76
C -1.61 1.64 -0.12
C -2.80 2.37 -0.13
H 3.05 -2.84 -0.44
H 3.96 -0.02 -3.43
C -0.30 -0.29 0.89
C -2.59 0.29 1.58
H -2.55 -0.53 2.28
N -3.85 2.11 0.65
C 1.97 -1.20 0.46
SMILES: C#CCC/C(O)=C/c1ccncc1